# Bond lengths and angles of C[S@](=O)/C(O)=C/C(=O)C[S@@](C)=O, calculated (gas phase, atoms numbered as in the SMILES, hydrogens last)

{"bond": "C1-S2", "length_angstrom": 1.800}
{"bond": "S2=O3", "length_angstrom": 1.475}
{"bond": "S2-C4", "length_angstrom": 1.801}
{"bond": "C4-O5", "length_angstrom": 1.322}
{"bond": "C4=C6", "length_angstrom": 1.352}
{"bond": "C6-C7", "length_angstrom": 1.442}
{"bond": "C7=O8", "length_angstrom": 1.241}
{"bond": "C7-C9", "length_angstrom": 1.501}
{"bond": "C9-S10", "length_angstrom": 1.834}
{"bond": "S10-C11", "length_angstrom": 1.794}
{"bond": "S10=O12", "length_angstrom": 1.479}

{"angle": "C1-S2-O3", "value_degrees": 107.7}
{"angle": "C1-S2-C4", "value_degrees": 93.6}
{"angle": "O3-S2-C4", "value_degrees": 106.7}
{"angle": "S2-C4-O5", "value_degrees": 114.0}
{"angle": "S2-C4-C6", "value_degrees": 120.0}
{"angle": "O5-C4-C6", "value_degrees": 126.0}
{"angle": "C4-C6-C7", "value_degrees": 118.6}
{"angle": "C6-C7-O8", "value_degrees": 122.2}
{"angle": "C6-C7-C9", "value_degrees": 118.3}
{"angle": "O8-C7-C9", "value_degrees": 119.4}
{"angle": "C7-C9-S10", "value_degrees": 111.0}
{"angle": "C9-S10-C11", "value_degrees": 97.6}
{"angle": "C9-S10-O12", "value_degrees": 107.2}
{"angle": "C11-S10-O12", "value_degrees": 106.9}